**Computed geometry (gas phase, Å, at the energy minimum)**

16
C5H8N2Si
H 0.959 -1.063 -1.913
H -1.571 0.627 -2.272
Si 0.649 0.202 -1.226
C 0.336 -0.551 1.547
N -1.880 2.344 0.378
H 1.329 1.232 0.891
N -0.226 -2.954 0.670
C -1.233 0.418 -1.257
C 0.022 -1.906 1.090
H 1.272 1.329 -1.943
C -1.636 1.497 -0.371
H 0.805 -0.619 2.528
H 2.247 -0.228 0.579
H -1.709 -0.509 -0.934
H -0.605 -0.017 1.679
C 1.241 0.198 0.555
SMILES: N#CCC[SiH2]CC#N

17
C4H10N2Si
H 2.203 -1.508 0.241
H 0.064 0.861 1.494
C -1.315 1.920 0.354
N 2.027 -0.514 0.299
H -2.349 -0.679 0.411
H 1.199 1.036 -0.837
H -0.205 -2.294 -1.244
C -0.994 0.798 1.238
C 1.345 -0.044 -0.919
C -1.278 -0.559 0.578
H 2.931 -0.071 0.394
H -1.566 0.917 2.157
H -0.976 -1.338 1.279
H 1.910 -0.207 -1.843
N -1.558 2.782 -0.377
H -1.086 -0.265 -2.186
Si -0.353 -0.835 -1.038
SMILES: N#CCC[SiH2]CN

19
C6H11NSi
C -0.436 -1.413 -0.461
H 1.609 -1.976 0.082
H 1.010 -0.615 -2.595
C 0.021 0.048 -0.750
H 1.404 0.201 1.630
Si 0.499 0.997 0.773
H 1.087 -2.800 -1.395
C 0.990 -1.890 -0.810
C -1.047 1.366 1.807
C -2.025 2.111 1.030
H 2.206 -0.077 -1.409
N -2.769 2.696 0.364
H 1.149 2.279 0.437
H -0.815 -1.651 0.533
H -0.779 1.937 2.696
H -1.495 0.428 2.138
C 1.230 -0.547 -1.532
H -0.672 0.650 -1.339
H -1.165 -1.746 -1.198
SMILES: N#CC[SiH2]C1CCC1

12
C3H6ClNSi
H 0.743 -0.775 2.108
H 1.554 -0.955 0.551
H -1.570 0.189 -2.078
C 0.816 -0.370 1.099
H -0.339 1.293 -1.449
C 1.248 1.017 1.156
H -1.231 -1.907 0.110
C -0.658 0.254 -1.490
N 1.533 2.138 1.158
H -1.858 0.267 0.982
Si -0.848 -0.490 0.218
Cl 0.611 -0.660 -2.366
SMILES: N#CC[SiH2]CCl

24
C9H12N2Si
H 0.436 2.005 -1.614
H -1.054 1.373 -2.297
Si -1.429 2.312 -0.059
C 1.520 -1.471 0.113
C -0.664 -2.273 -0.468
N 1.955 3.180 1.146
H -1.393 -3.073 -0.508
N 0.913 -3.769 0.614
H 1.899 -3.974 0.627
H -0.379 1.211 1.892
H -2.717 1.635 0.190
C 0.895 2.769 1.367
H -1.670 3.728 -0.402
C -0.993 -1.012 -0.948
C 0.600 -2.519 0.071
C -0.447 2.247 1.559
H 0.391 -4.532 0.217
C -0.457 1.420 -1.384
C 1.184 -0.214 -0.373
H -1.980 -0.848 -1.361
H 1.917 0.582 -0.330
H -0.955 2.822 2.334
H 2.506 -1.641 0.527
C -0.077 0.040 -0.914
SMILES: N#CC[SiH2]Cc1ccc(N)cc1